Conformers (computed, gas phase, atoms numbered as in the SMILES, hydrogens last, ±0.1 kcal/mol)

**O[C@H](C1CCCCC1)[C@@]12CCCSC[C@H]1CCC2**

conformer	shape	ΔE (kcal/mol)
1	H19-O1-C2-C3 -59°; O1-C2-C3-C4 -47°; O1-C2-C9-C10 -159°; C2 on C3 equatorial	0.00
2	H19-O1-C2-C3 -58°; O1-C2-C3-C4 88°; O1-C2-C9-C10 -56°; C2 on C3 equatorial	1.47
3	H19-O1-C2-C3 -53°; O1-C2-C3-C4 140°; O1-C2-C9-C10 -59°; C2 on C3 equatorial	2.63
4	H19-O1-C2-C3 -57°; O1-C2-C3-C4 62°; O1-C2-C9-C10 171°	3.60
5	H19-O1-C2-C3 96°; O1-C2-C3-C4 79°; O1-C2-C9-C10 -56°	4.03

**O[C@H](C1CCCCC1)[C@@]12CCCSC[C@@H]1CCC2**

conformer	shape	ΔE (kcal/mol)
1	H19-O1-C2-C3 -67°; O1-C2-C3-C4 65°; O1-C2-C9-C10 167°; C2 on C3 equatorial	0.00
2	H19-O1-C2-C3 71°; O1-C2-C3-C4 -70°; O1-C2-C9-C10 172°; C2 on C3 axial	2.92
3	H19-O1-C2-C3 -57°; O1-C2-C3-C4 87°; O1-C2-C9-C10 -49°; C2 on C3 equatorial	3.43
4	H19-O1-C2-C3 -157°; O1-C2-C3-C4 -173°; O1-C2-C9-C10 -164°; C2 on C3 equatorial	4.16
5	H19-O1-C2-C3 -55°; O1-C2-C3-C4 -179°; O1-C2-C9-C10 -153°; C2 on C3 equatorial	4.24

**O[C@H](C1CCCCC1)[C@H]1CC[C@H]2CCC[C@H](F)[C@H]2C1**

conformer	shape	ΔE (kcal/mol)
1	H20-O1-C2-C3 56°; O1-C2-C3-C4 58°; O1-C2-C9-C10 -60°	0.00
2	H20-O1-C2-C3 -59°; O1-C2-C3-C4 -58°; O1-C2-C9-C10 175°	0.47
3	H20-O1-C2-C3 -53°; O1-C2-C3-C4 -168°; O1-C2-C9-C10 -60°	2.77
4	H20-O1-C2-C3 -62°; O1-C2-C3-C4 63°; O1-C2-C9-C10 -63°	3.06
5	H20-O1-C2-C3 -163°; O1-C2-C3-C4 -61°; O1-C2-C9-C10 -94°	3.43

**O[C@H](C1CCCCC1)[C@H]1CC[C@H]2CCC[C@H](F)[C@@H]2C1**

conformer	shape	ΔE (kcal/mol)
1	H20-O1-C2-C3 56°; O1-C2-C3-C4 58°; O1-C2-C9-C10 -62°	0.00
2	H20-O1-C2-C3 -60°; O1-C2-C3-C4 -62°; O1-C2-C9-C10 178°	0.40
3	H20-O1-C2-C3 71°; O1-C2-C3-C4 68°; O1-C2-C9-C10 -169°	1.75
4	H20-O1-C2-C3 180°; O1-C2-C3-C4 -68°; O1-C2-C9-C10 174°	2.88

**O[C@H](C1CCCCC1)[C@H]1CC[C@H]2CCC[C@@H](F)[C@@H]2C1**

conformer	shape	ΔE (kcal/mol)
1	H20-O1-C2-C3 47°; O1-C2-C3-C4 60°; O1-C2-C9-C10 -58°	0.00
2	H20-O1-C2-C3 -174°; O1-C2-C3-C4 59°; O1-C2-C9-C10 -60°	0.35
3	H20-O1-C2-C3 -159°; O1-C2-C3-C4 62°; O1-C2-C9-C10 -60°	0.38
4	H20-O1-C2-C3 59°; O1-C2-C3-C4 -178°; O1-C2-C9-C10 -55°	1.12
5	H20-O1-C2-C3 -175°; O1-C2-C3-C4 59°; O1-C2-C9-C10 179°	1.29

**O[C@H](C1CCCCC1)C1CCCC1**

conformer	shape	ΔE (kcal/mol)
1	H14-O1-C2-C3 -61°; O1-C2-C3-C4 -62°; O1-C2-C9-C10 -180°; C2 on C3 equatorial	0.00
2	H14-O1-C2-C3 59°; O1-C2-C3-C4 -179°; O1-C2-C9-C10 66°; C2 on C3 equatorial	0.93
3	H14-O1-C2-C3 73°; O1-C2-C3-C4 -67°; O1-C2-C9-C10 -179°; C2 on C3 equatorial	1.38
4	H14-O1-C2-C3 -64°; O1-C2-C3-C4 -57°; O1-C2-C9-C10 -66°; C2 on C3 equatorial	1.88
5	H14-O1-C2-C3 -63°; O1-C2-C3-C4 -64°; O1-C2-C9-C10 -85°; C2 on C3 equatorial	2.90